Computed bond dissociation enthalpies (gas phase, 298.15 K, some bonds left out, ±0.5 kcal/mol):

CN(C)CNC(=O)CC(=O)OO:

bond	radicals formed	bond dissociation enthalpy (kcal/mol)
C-N	methyl radical, [CH3] + C[N]CNC(=O)CC(=O)OO	79.5
C-N	C[N]C + [CH2]NC(=O)CC(=O)OO	75.1
C-N	[CH2]N(C)C + [NH]C(=O)CC(=O)OO	92.6
C-N	CN(C)C[NH] + O=[C]CC(=O)OO	100.1
C-C	CN(C)CN[C]=O + [CH2]C(=O)OO	82.4
C-O	CN(C)CNC(=O)C[C]=O + [O]O	81.8
O-O	CN(C)CNC(=O)CC([O])=O + hydroxyl radical, [OH]	46.0
C-H	[CH2]N(C)CNC(=O)CC(=O)OO + hydrogen atom, [H]	93.0
C-H	CN(C)[CH]NC(=O)CC(=O)OO + hydrogen atom, [H]	91.5
N-H	CN(C)C[N]C(=O)CC(=O)OO + hydrogen atom, [H]	109.9
C-H	CN(C)CNC(=O)[CH]C(=O)OO + hydrogen atom, [H]	93.4
O-H	CN(C)CNC(=O)CC(=O)O[O] + hydrogen atom, [H]	98.1

CN(C)CNC(=O)CC(C)(C)C:

bond	radicals formed	bond dissociation enthalpy (kcal/mol)
C-N	methyl radical, [CH3] + C[N]CNC(=O)CC(C)(C)C	79.7
C-N	C[N]C + [CH2]NC(=O)CC(C)(C)C	75.8
C-N	[CH2]N(C)C + CC(C)(C)CC([NH])=O	90.5
C-N	CN(C)C[NH] + CC(C)(C)C[C]=O	96.6
C-C	CN(C)CN[C]=O + [CH2]C(C)(C)C	87.5
C-C	[CH2]C(=O)NCN(C)C + tert-butyl radical, C[C](C)C	83.4
C-C	C[C](C)CC(=O)NCN(C)C + methyl radical, [CH3]	87.3
C-H	[CH2]N(C)CNC(=O)CC(C)(C)C + hydrogen atom, [H]	92.1
C-H	CN(C)[CH]NC(=O)CC(C)(C)C + hydrogen atom, [H]	93.0
N-H	CN(C)C[N]C(=O)CC(C)(C)C + hydrogen atom, [H]	107.9
C-H	CN(C)CNC(=O)[CH]C(C)(C)C + hydrogen atom, [H]	95.2
C-H	[CH2]C(C)(C)CC(=O)NCN(C)C + hydrogen atom, [H]	101.9

CN(C)CNC(=O)CC(F)(F)F:

bond	radicals formed	bond dissociation enthalpy (kcal/mol)
C-N	methyl radical, [CH3] + C[N]CNC(=O)CC(F)(F)F	80.1
C-N	C[N]C + [CH2]NC(=O)CC(F)(F)F	76.5
C-N	[CH2]N(C)C + [NH]C(=O)CC(F)(F)F	92.6
C-N	CN(C)C[NH] + O=[C]CC(F)(F)F	99.1
C-C	CN(C)CN[C]=O + [CH2]C(F)(F)F	88.0
C-C	[CH2]C(=O)NCN(C)C + F[C](F)F	95.6
C-F	CN(C)CNC(=O)C[C](F)F + fluorine atom, [F]	126.5
C-H	[CH2]N(C)CNC(=O)CC(F)(F)F + hydrogen atom, [H]	94.1
C-H	CN(C)[CH]NC(=O)CC(F)(F)F + hydrogen atom, [H]	93.2
N-H	CN(C)C[N]C(=O)CC(F)(F)F + hydrogen atom, [H]	108.7
C-H	CN(C)CNC(=O)[CH]C(F)(F)F + hydrogen atom, [H]	100.3

CN(C)CNC(=O)CC=O:

bond	radicals formed	bond dissociation enthalpy (kcal/mol)
C-N	methyl radical, [CH3] + C[N]CNC(=O)CC=O	80.4
C-N	C[N]C + [CH2]NC(=O)CC=O	75.4
C-N	[CH2]N(C)C + [NH]C(=O)CC=O	92.7
C-N	CN(C)C[NH] + O=[C]CC=O	99.8
C-C	CN(C)CN[C]=O + [CH2]C=O	80.5
C-C	[CH2]C(=O)NCN(C)C + formyl radical, [CH]=O	80.5
C-H	[CH2]N(C)CNC(=O)CC=O + hydrogen atom, [H]	93.8
C-H	CN(C)[CH]NC(=O)CC=O + hydrogen atom, [H]	92.1
N-H	CN(C)C[N]C(=O)CC=O + hydrogen atom, [H]	110.3
C-H	CN(C)CNC(=O)[CH]C=O + hydrogen atom, [H]	89.9
C-H	CN(C)CNC(=O)C[C]=O + hydrogen atom, [H]	90.1

CN(C)CNC(=O)CCN:

bond	radicals formed	bond dissociation enthalpy (kcal/mol)
C-N	methyl radical, [CH3] + C[N]CNC(=O)CCN	80.2
C-N	C[N]C + [CH2]NC(=O)CCN	75.2
C-N	[CH2]N(C)C + [NH]C(=O)CCN	91.6
C-N	CN(C)C[NH] + NCC[C]=O	98.7
C-C	CN(C)CN[C]=O + [CH2]CN	90.0
C-C	[CH2]C(=O)NCN(C)C + [CH2]N	81.6
C-N	[CH2]CC(=O)NCN(C)C + amino radical, [NH2]	88.5
C-H	[CH2]N(C)CNC(=O)CCN + hydrogen atom, [H]	93.1
C-H	CN(C)[CH]NC(=O)CCN + hydrogen atom, [H]	94.2
N-H	CN(C)C[N]C(=O)CCN + hydrogen atom, [H]	109.8
C-H	CN(C)CNC(=O)[CH]CN + hydrogen atom, [H]	96.9
C-H	CN(C)CNC(=O)C[CH]N + hydrogen atom, [H]	92.5
N-H	CN(C)CNC(=O)CC[NH] + hydrogen atom, [H]	101.3

CN(C)CNC(=O)CCO:

bond	radicals formed	bond dissociation enthalpy (kcal/mol)
C-N	methyl radical, [CH3] + C[N]CNC(=O)CCO	79.2
C-N	C[N]C + [CH2]NC(=O)CCO	75.7
C-N	[CH2]N(C)C + [NH]C(=O)CCO	91.3
C-N	CN(C)C[NH] + O=[C]CCO	98.5
C-C	CN(C)CN[C]=O + [CH2]CO	89.9
C-C	[CH2]C(=O)NCN(C)C + [CH2]O	85.9
C-O	[CH2]CC(=O)NCN(C)C + hydroxyl radical, [OH]	97.1
C-H	[CH2]N(C)CNC(=O)CCO + hydrogen atom, [H]	93.0
C-H	CN(C)[CH]NC(=O)CCO + hydrogen atom, [H]	93.8
N-H	CN(C)C[N]C(=O)CCO + hydrogen atom, [H]	107.8
C-H	CN(C)CNC(=O)[CH]CO + hydrogen atom, [H]	95.8
C-H	CN(C)CNC(=O)C[CH]O + hydrogen atom, [H]	93.4
O-H	CN(C)CNC(=O)CC[O] + hydrogen atom, [H]	107.6

CN(C)CNC(=O)CCc1ccccc1:

bond	radicals formed	bond dissociation enthalpy (kcal/mol)
C-N	methyl radical, [CH3] + C[N]CNC(=O)CCc1ccccc1	80.1
C-N	C[N]C + [CH2]NC(=O)CCc1ccccc1	76.4
C-N	[CH2]N(C)C + [NH]C(=O)CCc1ccccc1	91.6
C-N	CN(C)C[NH] + O=[C]CCc1ccccc1	98.4
C-C	CN(C)CN[C]=O + [CH2]Cc1ccccc1	89.3
C-C	[CH2]C(=O)NCN(C)C + benzyl radical, [CH2]c1ccccc1	75.9
C-C	[CH2]CC(=O)NCN(C)C + phenyl radical, [c]1ccccc1	104.7
C-H	[CH2]N(C)CNC(=O)CCc1ccccc1 + hydrogen atom, [H]	93.6
C-H	CN(C)[CH]NC(=O)CCc1ccccc1 + hydrogen atom, [H]	92.9
N-H	CN(C)C[N]C(=O)CCc1ccccc1 + hydrogen atom, [H]	107.1
C-H	CN(C)CNC(=O)[CH]Cc1ccccc1 + hydrogen atom, [H]	95.7
C-H	CN(C)CNC(=O)C[CH]c1ccccc1 + hydrogen atom, [H]	91.7
C-H	CN(C)CNC(=O)CCc1[c]cccc1 + hydrogen atom, [H]	112.1
C-H	CN(C)CNC(=O)CCc1c[c]ccc1 + hydrogen atom, [H]	112.5
C-H	CN(C)CNC(=O)CCc1cc[c]cc1 + hydrogen atom, [H]	112.8

CN(C)CNC(=O)CCl:

bond	radicals formed	bond dissociation enthalpy (kcal/mol)
C-N	methyl radical, [CH3] + C[N]CNC(=O)CCl	80.0
C-N	C[N]C + [CH2]NC(=O)CCl	76.0
C-N	[CH2]N(C)C + [NH]C(=O)CCl	93.7
C-N	CN(C)C[NH] + O=[C]CCl	99.5
C-C	CN(C)CN[C]=O + [CH2]Cl	85.3
C-Cl	[CH2]C(=O)NCN(C)C + chlorine atom, [Cl]	80.6
C-H	[CH2]N(C)CNC(=O)CCl + hydrogen atom, [H]	92.4
C-H	CN(C)[CH]NC(=O)CCl + hydrogen atom, [H]	92.7
N-H	CN(C)C[N]C(=O)CCl + hydrogen atom, [H]	109.9
C-H	CN(C)CNC(=O)[CH]Cl + hydrogen atom, [H]	94.0